Tautomers, computed (gas phase, 298.15 K, from a machine-learned potential, ±0.02 eV)

tautomer A	tautomer B	ΔH (A to B) (eV)	ΔG (A to B) (eV)
CCC(=O)C(=O)CCC(=O)O	C=CC(=O)C(O)CCC(=O)O	0.537	0.545
CCC(=O)C(=O)CCC(=O)O	CC=C(O)C(O)C=CC(=O)O	1.017	1.027
CCC(=O)C(=O)CCC(=O)O	C=CC(O)C(=O)CC=C(O)O	1.618	1.658
CCC(=O)C(=O)CCC(=O)O	CC=C(O)C(O)=CC=C(O)O	1.573	1.590
CCC(=O)C(=O)CCC(C)=O	CC=C(O)C(=O)CCC(C)=O	0.084	0.106
CCC(=O)C(=O)CCC(C)=O	C=C(O)C=CC(O)=C(O)CC	1.153	1.183
CCC(=O)C(=O)CCC(C)=O	CCC(=O)C(O)C=CC(C)=O	0.478	0.483
CCC(=O)C(=O)CCC(C)=O	C=C(O)CC=C(O)C(=O)CC	0.630	0.690
CCC(=O)C(=O)CN(C)C	C=CC(O)C(=O)CN(C)C	0.469	0.522
CCC(=O)C(=O)CN(C)C	CC=C(O)C(=O)CN(C)C	0.057	0.089
CCC(=O)C(=O)CN(C)C	C=CC(O)C(O)=CN(C)C	0.847	0.886
CCC(=O)C(=O)CN(C)C	CC=C(O)C(O)=CN(C)C	0.477	0.520
CCCC(=O)C(=O)CSC	CC=CC(=O)C(O)CSC	0.363	0.379
CCCC(=O)C(=O)CSC	C=CC=C(O)C(O)CSC	0.823	0.889
CCCC(=O)C(=O)CSC	CCCC(=O)C(O)=CSC	0.056	0.061
CCCC(=O)C(=O)CSC	C=CCC(=O)C(O)CSC	0.571	0.593
CCCC(=O)C(=O)Cc1ccc(C)cc1	CC=CC(O)C(=O)Cc1ccc(C)cc1	0.444	0.438
CCCC(=O)C(=O)Cc1ccc(C)cc1	CCC=C(O)C(O)=Cc1ccc(C)cc1	0.649	0.648
CCCC(=O)C(=O)Cc1ccc(C)cc1	CCCC(=O)C(O)=Cc1ccc(C)cc1	-0.031	-0.011
CCCC(=O)C(=O)Cc1ccc(C)cc1	C=CCC(O)=C(O)Cc1ccc(C)cc1	0.919	0.917
CN(C)CC(=O)C(=O)CCc1ccccc1	CN(C)CC(=O)C(O)C=Cc1ccccc1	0.292	0.285
CN(C)CC(=O)C(=O)CCc1ccccc1	CN(C)CC(O)C(=O)C=Cc1ccccc1	0.221	0.224
CN(C)CC(=O)C(=O)CCc1ccccc1	CN(C)CC(O)=C(O)C=Cc1ccccc1	0.458	0.460
CN(C)CC(=O)C(=O)CCc1ccccc1	CN(C)CC(=O)C(O)=CCc1ccccc1	0.118	0.131